Distorted molecules, calculated positions (pm) and forces (nN, ±0.014). Atoms in the order of the SMILES, hydrogens last

COc1ccc([C@H]2C[C@H]2/C=C/CO)cc1

Energy above the relaxed shape: 1317 zJ

31
positions, forces
C 396.1 159.9 -230.1 -4.268 -10.220 -11.090
O 347.5 32.6 -165.9 2.433 4.997 1.493
C 254.6 55.6 -69.8 -2.464 -4.112 -0.383
C 210.7 -62.7 -1.4 -1.350 11.598 -2.552
C 102.9 -39.3 82.0 4.569 -4.139 -0.771
C 45.7 73.5 105.0 -7.445 10.914 -1.865
C -84.7 85.5 200.4 15.835 -9.602 -2.078
C -190.3 149.2 168.0 -18.597 13.095 -5.363
C -209.6 1.4 179.7 -1.353 -3.499 -3.199
C -228.7 -85.3 55.9 11.089 18.696 -2.554
C -280.2 -195.5 55.3 -5.419 -11.390 0.830
C -282.3 -268.3 -70.2 -7.579 -1.435 -5.956
O -228.2 -393.4 -72.1 11.906 0.207 3.295
C 78.8 195.0 11.7 -8.637 -6.049 10.312
C 178.2 174.9 -64.9 7.542 3.403 -7.756
H 426.3 249.6 -193.8 0.456 3.551 3.718
H 475.4 115.6 -295.9 -0.220 1.084 1.569
H 310.6 162.9 -321.1 3.186 1.792 3.978
H 279.2 -133.2 0.9 3.838 -6.434 0.131
H 85.5 -116.7 143.3 -2.167 -4.504 3.461
H -47.2 91.6 293.0 1.482 0.277 5.662
H -252.1 208.0 252.2 2.502 -1.546 -3.284
H -207.5 204.6 55.1 0.814 -2.810 5.176
H -273.0 -59.8 247.1 1.417 2.655 1.648
H -169.9 -27.6 -48.8 -3.186 -3.366 4.693
H -323.1 -237.7 150.0 0.575 0.119 -1.831
H -387.1 -311.3 -94.1 0.819 2.998 0.472
H -252.6 -209.8 -166.5 -0.401 -0.618 3.180
H -122.5 -362.1 -42.3 -6.247 -3.666 -2.002
H 4.8 273.0 13.5 0.734 0.874 -0.212
H 201.1 265.0 -133.0 0.136 -2.866 1.278

Bond to hydrogen, length, relaxed length, force on H away from its neighbour:
C1–H16 101.4 109.2 4.609
C1–H17 112.2 108.5 -1.504
C1–H18 124.9 109.1 -5.036
C4–H19 98.3 108.1 7.290
C5–H20 100.3 108.4 5.969
C7–H21 100.1 108.3 5.810
C8–H22 119.9 107.9 -4.355
C8–H23 126.9 108.0 -5.941
C9–H24 110.9 108.2 -1.273
C10–H25 133.2 108.8 -6.552
C11–H26 112.2 108.5 -1.810
C12–H27 115.8 108.9 -1.952
C12–H28 116.5 109.3 -3.041
O13–H29 114.2 96.0 -7.310
C14–H30 107.5 108.1 0.125
C15–H31 115.2 107.9 -2.969

C=C(C)[C@H](CB(O)O)OC(C)=O

Energy above the relaxed shape: 395 zJ

25
positions, forces
C -236.4 165.9 23.1 19.252 15.623 7.962
C -93.5 143.6 42.2 -9.731 1.046 -1.890
C -0.3 250.4 87.5 5.898 -5.923 0.814
C -51.2 2.8 12.7 4.127 3.315 5.153
C 12.6 -55.7 139.6 1.560 -3.451 -0.566
B 48.3 -214.4 134.9 -1.207 0.351 0.428
O 10.4 -294.2 33.1 1.718 -1.942 2.656
O 103.1 -282.5 241.3 0.944 2.163 1.988
O 53.3 12.6 -86.3 -1.108 1.247 3.267
C 39.1 -67.6 -184.8 5.828 2.970 -6.025
C 139.2 -30.4 -293.8 3.033 -2.829 -0.015
O -40.0 -151.5 -200.3 -5.231 -5.166 0.239
H -272.4 271.2 42.3 0.481 -2.211 -0.252
H -294.5 105.6 -7.0 -12.103 -13.425 -6.426
H -39.2 342.7 106.1 -2.176 3.841 -0.051
H 47.5 218.5 189.3 -1.135 0.647 -2.708
H 89.1 252.9 14.7 -2.140 0.459 1.721
H -133.4 -56.6 -10.6 -1.833 -1.365 -1.864
H -50.8 -48.5 225.0 -1.507 0.516 0.868
H 104.9 -11.0 172.8 0.540 1.333 -0.530
H -28.4 -253.5 -40.3 -1.416 1.534 -2.818
H 129.6 -226.8 319.8 -0.929 -1.525 -2.662
H 161.3 -116.1 -365.3 -1.010 1.384 1.751
H 238.3 -7.2 -245.0 -1.852 0.408 -1.089
H 100.3 49.1 -354.6 -0.006 0.995 0.048

Bond to hydrogen, length, relaxed length, force on H away from its neighbour:
C1–H13 112.9 108.1 -2.258
C1–H14 89.0 108.2 19.174
C3–H15 101.9 108.6 4.302
C3–H16 116.9 109.1 -2.999
C3–H17 115.3 109.0 -2.736
C4–H18 104.1 108.9 2.645
C5–H19 106.6 109.6 1.626
C5–H20 107.8 109.3 0.852
O7–H21 92.5 96.5 3.506
O8–H22 99.8 95.4 -3.191
C11–H23 113.8 108.3 -2.339
C11–H24 112.9 108.7 -2.013
C11–H25 107.4 108.9 0.712

CC(=O)ONCCC#N

Energy above the relaxed shape: 78 zJ

17
positions, forces
C -134.3 97.1 -200.1 1.230 2.123 1.568
C -11.6 87.8 -113.0 -1.452 -2.031 -4.532
O 48.0 177.7 -65.7 1.536 2.833 2.418
O 33.2 -39.7 -114.0 0.529 -0.112 1.093
N 155.4 -54.5 -39.9 1.016 0.059 0.655
C 123.6 -120.8 85.9 -1.806 0.925 0.655
C 31.6 -38.5 183.2 -2.062 -1.677 -1.089
C -115.0 -36.0 138.2 14.421 -0.258 4.735
N -219.8 -33.0 104.2 -11.479 0.293 -3.680
H -211.3 66.5 -134.9 -2.162 -0.616 0.812
H -149.5 201.7 -227.8 0.071 -0.466 -0.005
H -130.0 33.1 -283.9 0.255 -1.030 -1.250
H 186.8 42.4 -18.3 -0.673 -1.159 -0.565
H 78.5 -218.3 66.4 0.119 0.276 -0.155
H 215.1 -136.9 140.6 0.787 -0.009 -0.193
H 67.4 63.2 190.2 -0.028 0.371 0.100
H 36.6 -86.7 282.2 -0.297 0.478 -0.567

Bond to hydrogen, length, relaxed length, force on H away from its neighbour:
C1–H10 105.4 108.9 2.260
C1–H11 109.3 108.4 -0.455
C1–H12 105.5 108.6 1.628
N5–H13 104.1 102.0 -1.399
C6–H14 109.2 108.8 -0.268
C6–H15 107.8 109.1 0.571
C7–H16 108.0 109.0 0.346
C7–H17 110.2 109.0 -0.732

C=CC[C@H](O)[C@@H](O)CC(=O)OC

Energy above the relaxed shape: 91 zJ

26
positions, forces
C -46.2 -38.5 -422.6 -0.332 -0.273 2.850
C -90.6 -113.5 -319.3 0.924 0.527 -0.767
C -85.2 -78.4 -172.0 -1.283 1.856 -2.820
C -2.3 43.4 -142.7 0.417 1.278 0.857
O 138.0 23.4 -164.8 -0.765 -1.782 -3.049
C -16.0 86.8 3.8 5.435 -0.195 -1.077
O -142.9 124.1 24.3 -4.239 1.350 1.361
C 29.1 -24.2 99.5 2.359 3.868 1.042
C 36.0 35.8 240.6 -2.180 -2.863 -0.004
O -26.1 131.4 279.4 0.197 1.420 -0.221
O 98.6 -46.9 324.6 1.209 -0.106 0.419
C 102.7 -5.0 463.0 1.154 4.904 -2.996
H -1.7 58.7 -405.4 -0.063 0.042 -0.263
H -55.0 -74.1 -521.6 -0.060 -0.339 -1.338
H -130.4 -211.1 -343.6 -0.266 -0.149 0.080
H -51.1 -160.2 -117.2 1.175 -2.366 1.373
H -187.5 -60.6 -139.4 -0.189 0.230 0.201
H -37.8 129.9 -201.4 0.090 -0.547 0.074
H 143.2 -24.3 -253.5 0.123 1.527 2.818
H 54.6 174.5 16.0 -0.772 -1.277 -0.118
H -148.7 159.8 114.5 0.011 -0.252 -0.577
H 130.5 -57.7 79.1 -0.117 -0.343 -0.644
H -39.3 -103.8 95.6 -1.361 -1.845 0.469
H 149.8 100.4 467.0 -1.252 -2.711 0.141
H 4.4 0.0 499.9 -1.795 0.097 0.932
H 162.3 -73.0 513.6 1.579 -2.052 1.255

Bond to hydrogen, length, relaxed length, force on H away from its neighbour:
C1–H13 108.3 108.3 -0.030
C1–H14 105.6 108.0 1.374
C2–H15 108.2 108.5 0.214
C3–H16 104.2 109.3 2.964
C3–H17 108.8 109.3 0.275
C4–H18 110.4 109.5 -0.497
O5–H19 100.8 96.0 -3.195
C6–H20 113.2 109.3 -1.483
O7–H21 97.2 96.3 -0.629
C8–H22 108.7 109.0 0.117
C8–H23 105.0 109.2 2.267
C12–H24 115.5 108.6 -2.979
C12–H25 105.1 108.6 2.010
C12–H26 103.6 108.2 2.868

F[C@H]1CC[C@H]([C@H]2CO2)C1

Energy above the relaxed shape: 435 zJ

20
positions, forces
F 55.6 288.1 -24.6 1.125 -4.412 2.375
C 98.2 161.8 52.1 -0.531 2.402 2.354
C -13.9 121.3 158.7 8.673 -5.050 -4.519
C -105.8 43.4 79.6 -5.744 -2.316 3.904
C -41.7 10.6 -49.2 -4.739 -6.445 -0.157
C -72.6 -133.0 -83.7 4.983 -5.215 -0.824
C 31.9 -229.1 -150.7 -0.077 5.748 4.368
O -6.0 -247.0 -8.1 0.764 3.570 -1.962
C 95.8 38.8 -40.3 3.832 6.570 0.936
H 194.6 189.8 105.1 -1.689 -0.413 -1.837
H -44.4 196.1 209.1 -4.192 8.861 4.889
H 32.0 58.8 235.3 0.983 -0.243 -0.333
H -200.0 97.9 73.3 -0.027 0.087 -1.163
H -138.7 -46.4 138.4 0.799 0.674 -1.006
H -102.5 61.3 -113.2 -1.083 2.993 -4.311
H -171.5 -164.2 -96.1 -2.423 0.171 -0.528
H 135.9 -166.5 -167.6 -4.048 -4.018 0.165
H -9.4 -315.2 -198.2 0.926 -0.189 -1.922
H 143.1 -36.6 13.9 1.831 -2.221 1.132
H 147.9 68.7 -127.9 0.634 -0.554 -1.562

Bond to hydrogen, length, relaxed length, force on H away from its neighbour:
C2–H10 113.5 108.8 -2.394
C3–H11 95.2 108.7 10.892
C3–H12 109.0 109.0 0.319
C4–H13 109.0 108.8 0.134
C4–H14 112.3 108.8 -1.300
C5–H15 101.8 109.2 4.848
C6–H16 104.4 108.6 2.306
C7–H17 122.6 108.2 -5.510
C7–H18 106.7 108.3 0.650
C9–H19 104.2 109.2 3.027
C9–H20 106.2 108.9 1.443

C=CCC/C(O)=C/C1CC1

Energy above the relaxed shape: 102 zJ

24
positions, forces
C -41.2 127.3 -245.6 0.026 -0.001 0.011
C 11.5 199.0 -146.4 -0.027 -0.001 -0.038
C 152.2 185.0 -97.6 0.027 -0.010 -0.021
C 158.4 138.2 48.5 0.038 -0.005 0.028
C 96.7 3.7 66.8 0.042 -0.015 -0.029
O 160.4 -91.6 -7.0 0.015 0.081 0.028
C -10.1 -22.5 143.2 0.147 -0.351 -0.475
C -70.7 -157.6 154.0 -0.645 -1.804 -0.678
C -114.9 -242.5 27.6 -1.808 16.753 0.107
C -216.9 -174.8 125.2 1.450 -1.778 -0.525
H 17.9 53.5 -298.3 -0.013 0.017 0.011
H -143.8 140.6 -276.5 0.004 -0.001 0.002
H -50.7 271.5 -94.8 -0.007 -0.002 0.004
H 203.6 281.2 -104.9 -0.014 -0.015 0.000
H 205.9 114.1 -160.5 -0.006 0.011 0.019
H 262.9 134.0 80.0 -0.020 -0.002 -0.008
H 107.0 209.3 113.3 -0.002 0.007 -0.003
H 111.3 -173.9 3.3 -0.061 -0.021 0.000
H -53.8 59.0 199.1 -0.090 -0.039 0.009
H -31.6 -222.0 232.0 -0.088 0.183 0.262
H -105.1 -176.8 -65.4 -0.085 -2.432 1.783
H -104.3 -336.7 23.2 1.126 -10.590 -0.298
H -272.7 -245.0 185.2 -0.064 0.189 0.298
H -271.1 -86.4 95.1 0.055 -0.176 -0.487

Bond to hydrogen, length, relaxed length, force on H away from its neighbour:
C1–H11 108.2 108.2 -0.024
C1–H12 108.0 108.0 -0.004
C2–H13 108.6 108.6 0.005
C3–H14 109.3 109.3 -0.020
C3–H15 108.9 108.9 -0.021
C4–H16 109.2 109.2 -0.021
C4–H17 109.1 109.1 0.004
O6–H18 96.4 96.4 0.049
C7–H19 108.1 108.1 0.012
C8–H20 108.4 108.4 0.048
C9–H21 114.3 108.1 -2.856
C9–H22 94.9 108.0 10.652
C10–H23 107.9 107.9 0.076
C10–H24 108.0 108.0 -0.036

CS[C@H]1C=C1CN

Energy above the relaxed shape: 66 zJ

16
positions, forces
C 124.0 -6.3 266.7 1.664 -2.986 -3.219
S 34.8 78.0 135.6 -0.474 0.804 1.191
C 78.6 -22.7 -0.2 0.303 -1.125 -2.539
C 5.1 -150.7 -33.1 -1.053 1.574 -1.218
C -30.0 -47.9 -109.6 3.683 -2.111 3.561
C -103.7 26.3 -211.5 -4.858 -3.226 1.316
N -173.8 142.2 -160.3 2.374 2.816 1.122
H 90.0 -110.3 278.9 -0.089 0.610 -0.161
H 231.8 -10.5 243.0 -0.695 0.121 -0.010
H 114.6 42.5 356.4 -0.746 2.144 3.263
H 185.8 -13.9 -30.1 -1.379 -0.080 0.246
H -7.4 -255.2 -2.6 0.077 1.068 -0.416
H -43.8 53.6 -292.2 1.629 0.645 -2.141
H -185.1 -45.4 -245.7 1.622 1.258 -0.197
H -98.5 211.0 -129.5 -2.483 -1.644 -0.486
H -227.0 117.6 -76.9 0.424 0.134 -0.315

Bond to hydrogen, length, relaxed length, force on H away from its neighbour:
C1–H8 110.1 108.8 -0.567
C1–H9 110.5 108.8 -0.681
C1–H10 102.5 108.7 3.943
C3–H11 111.6 108.7 -1.396
C4–H12 109.6 107.3 -1.143
C6–H13 104.1 109.0 2.765
C6–H14 113.7 109.0 -1.895
N7–H15 106.5 101.2 -2.957
N7–H16 101.9 101.1 -0.511

N[C@H](C(=O)NCBr)C1CCC1

Energy above the relaxed shape: 37 zJ

24
positions, forces
N -166.1 81.3 102.2 -0.051 -0.005 0.028
C -59.6 -16.6 81.4 0.034 0.041 -0.003
C 74.0 35.1 132.3 -0.151 0.396 0.041
O 166.9 -39.3 156.4 0.178 -0.145 0.025
N 81.9 171.2 143.2 -0.950 -0.716 0.262
C 206.0 234.7 161.3 -0.905 -0.391 3.212
Br 289.6 271.6 3.5 2.431 1.072 -4.654
C -44.9 -43.0 -67.5 -0.046 -0.037 0.041
C 52.7 -152.6 -114.8 0.069 0.006 0.016
C -50.3 -190.3 -223.6 -0.018 -0.065 -0.009
C -158.7 -119.5 -139.4 -0.017 0.001 0.012
H -199.6 78.8 197.7 0.026 0.003 -0.064
H -244.9 59.2 42.6 0.002 0.000 0.011
H -76.9 -112.1 132.0 -0.001 -0.011 -0.001
H 1.1 222.6 111.6 -0.004 -0.004 -0.001
H 274.0 168.8 213.9 -0.354 -0.005 0.537
H 195.5 331.0 209.6 -0.238 -0.218 0.604
H -24.5 51.3 -118.7 0.005 0.027 -0.017
H 62.2 -230.7 -39.4 0.000 0.008 -0.013
H 152.1 -121.4 -145.7 -0.030 -0.019 0.007
H -31.4 -136.8 -316.4 0.004 0.024 -0.026
H -64.6 -295.8 -245.6 0.004 0.021 0.004
H -234.6 -61.7 -191.8 -0.010 0.000 0.000
H -207.2 -189.3 -70.9 0.016 0.016 -0.013

Bond to hydrogen, length, relaxed length, force on H away from its neighbour:
N1–H12 101.2 101.2 -0.069
N1–H13 101.2 101.2 -0.008
C2–H14 109.5 109.5 0.009
N5–H15 100.8 100.8 0.001
C6–H16 108.3 108.3 0.042
C6–H17 108.2 108.2 0.099
C8–H18 109.2 109.2 0.032
C9–H19 109.0 109.0 -0.015
C9–H20 108.7 108.7 -0.035
C10–H21 108.8 108.8 0.035
C10–H22 108.7 108.7 -0.022
C11–H23 108.8 108.8 0.007
C11–H24 109.2 109.2 -0.025